**Computed conformers (gas phase, atoms numbered as in the SMILES, hydrogens last, ±0.1 kcal/mol)**

CCO[C@H]1CCNC[C@H]1C(=O)c1ccc[nH]1:

conformer	shape	energy above the lowest (kcal/mol)
1	C1-C2-O3-C4 175°; C2-O3-C4-C5 73°; C8-C9-C10-O11 44°; C9-C10-C12-C13 -2°; O3 on C4 equatorial; C10 on C9 axial; hydrogen bond N7-H···O11 2.29 Å	0.00
2	C1-C2-O3-C4 170°; C2-O3-C4-C5 67°; C8-C9-C10-O11 26°; C9-C10-C12-C13 159°; O3 on C4 equatorial; C10 on C9 axial; hydrogen bond N7-H···O11 2.23 Å; hydrogen bond N16-H···O3 2.01 Å	1.28
3	C1-C2-O3-C4 -180°; C2-O3-C4-C5 87°; C8-C9-C10-O11 -135°; C9-C10-C12-C13 9°; O3 on C4 axial; C10 on C9 equatorial	2.48
4	C1-C2-O3-C4 -72°; C2-O3-C4-C5 114°; C8-C9-C10-O11 118°; C9-C10-C12-C13 -6°; O3 on C4 axial; C10 on C9 equatorial	2.74
5	C1-C2-O3-C4 180°; C2-O3-C4-C5 84°; C8-C9-C10-O11 -130°; C9-C10-C12-C13 -158°; O3 on C4 axial; C10 on C9 equatorial; hydrogen bond N16-H···O3 1.94 Å	3.39

CCO[C@H]1CCNC[C@@H]1C(=O)c1ccc[nH]1:

conformer	shape	energy above the lowest (kcal/mol)
1	C1-C2-O3-C4 173°; C2-O3-C4-C5 78°; C8-C9-C10-O11 -66°; C9-C10-C12-C13 2°; O3 on C4 equatorial; C10 on C9 equatorial	0.00
2	C1-C2-O3-C4 -82°; C2-O3-C4-C5 136°; C8-C9-C10-O11 -42°; C9-C10-C12-C13 3°; O3 on C4 equatorial; C10 on C9 equatorial	1.09
3	C1-C2-O3-C4 -81°; C2-O3-C4-C5 135°; C8-C9-C10-O11 -48°; C9-C10-C12-C13 4°; O3 on C4 equatorial; C10 on C9 equatorial	1.36
4	C1-C2-O3-C4 178°; C2-O3-C4-C5 86°; C8-C9-C10-O11 -32°; C9-C10-C12-C13 -160°; O3 on C4 equatorial; C10 on C9 equatorial; hydrogen bond N16-H···O3 2.08 Å	2.12
5	C1-C2-O3-C4 -171°; C2-O3-C4-C5 154°; C8-C9-C10-O11 112°; C9-C10-C12-C13 -1°; O3 on C4 equatorial; C10 on C9 equatorial	2.99

O=C(Oc1cncn1CC(=O)c1cnncn1)c1ccccc1:

conformer	shape	energy above the lowest (kcal/mol)
1	O1-C2-O3-C4 2°; C2-O3-C4-C5 115°; C7-N8-C9-C10 -81°; N8-C9-C10-O11 47°; C9-C10-C12-C13 173°	0.00
2	O1-C2-O3-C4 6°; C2-O3-C4-C5 104°; C7-N8-C9-C10 -105°; N8-C9-C10-O11 -132°; C9-C10-C12-C13 -155°	0.57
3	O1-C2-O3-C4 4°; C2-O3-C4-C5 -3°; C7-N8-C9-C10 126°; N8-C9-C10-O11 139°; C9-C10-C12-C13 151°	1.45
4	O1-C2-O3-C4 -2°; C2-O3-C4-C5 2°; C7-N8-C9-C10 -124°; N8-C9-C10-O11 -136°; C9-C10-C12-C13 -150°	1.47
5	O1-C2-O3-C4 -4°; C2-O3-C4-C5 -111°; C7-N8-C9-C10 -111°; N8-C9-C10-O11 3°; C9-C10-C12-C13 175°	1.60

NC(=O)[C@H]1CC[C@H](C(=O)O)C1=O:

conformer	shape	energy above the lowest (kcal/mol)
1	H13-N1-C2-O3 -9°; N1-C2-C4-C5 -169°; C6-C7-C8-O9 -33°; C7-C8-O10-H21 176°; hydrogen bond N1-H···O12 2.09 Å	0.00
2	H13-N1-C2-O3 -163°; N1-C2-C4-C5 -171°; C6-C7-C8-O9 23°; C7-C8-O10-H21 11°; hydrogen bond N1-H···O12 2.13 Å; hydrogen bond O10-H···O12 1.86 Å	0.40
3	H13-N1-C2-O3 -10°; N1-C2-C4-C5 -176°; C6-C7-C8-O9 -84°; C7-C8-O10-H21 -177°; hydrogen bond N1-H···O12 2.20 Å	0.61
4	H13-N1-C2-O3 -162°; N1-C2-C4-C5 -170°; C6-C7-C8-O9 124°; C7-C8-O10-H21 -178°; hydrogen bond N1-H···O12 2.09 Å	0.67
5	H13-N1-C2-O3 -10°; N1-C2-C4-C5 -176°; C6-C7-C8-O9 102°; C7-C8-O10-H21 179°; hydrogen bond N1-H···O12 2.20 Å	1.27

CCC(C)(C)OC(C)=O:

conformer	shape	energy above the lowest (kcal/mol)
1	C1-C2-C3-C4 -170°; C2-C3-O6-C7 -59°; C3-O6-C7-C8 179°	0.00
2	C1-C2-C3-C4 -179°; C2-C3-O6-C7 180°; C3-O6-C7-C8 -180°	0.15
3	C1-C2-C3-C4 -63°; C2-C3-O6-C7 -179°; C3-O6-C7-C8 179°	0.65
4	C1-C2-C3-C4 63°; C2-C3-O6-C7 66°; C3-O6-C7-C8 180°	0.70
5	C1-C2-C3-C4 62°; C2-C3-O6-C7 86°; C3-O6-C7-C8 178°	2.78

CN(C)[C@H]1C[C@H](S(C)(=O)=O)CO1:

conformer	shape	energy above the lowest (kcal/mol)
1	C1-N2-C4-C5 -67°; C5-C6-S7-C8 -58°	0.00
2	C1-N2-C4-C5 -170°; C5-C6-S7-C8 -59°	0.42
3	C1-N2-C4-C5 -60°; C5-C6-S7-C8 66°	0.58
4	C1-N2-C4-C5 -59°; C5-C6-S7-C8 -177°	0.64
5	C1-N2-C4-C5 -170°; C5-C6-S7-C8 179°	0.95